Computed tautomeric equilibria (gas phase, 298.15 K, ±0.02 eV)

tautomer A	tautomer B	ΔH (A to B) (eV)	ΔG (A to B) (eV)
COC(S)=Cc1ccc(C)cc1	COC(=S)Cc1ccc(C)cc1	-0.545	-0.534